Enthalpies of isomers, calculated (gas phase, 298.15 K)

C10H8O (±0.2 kcal/mol):

isomer,ΔH relative to the lowest isomer listed (kcal/mol)
C#C/C=C/C=C/c1ccco1,0.1
C#C/C=C\C=C\c1ccco1,0.0
C#C/C=C/C=C\c1ccco1,1.9
C#C/C=C\C=C/c1ccco1,1.8

C11H8ClF3O2 (±0.3 kcal/mol):

isomer,ΔH relative to the lowest isomer listed (kcal/mol)
O=C1OC[C@@H](c2ccc(Cl)cc2)[C@@H]1C(F)(F)F,0.0
O=C1OC[C@@H](c2ccc(Cl)cc2)[C@H]1C(F)(F)F,1.8

C15H16OSi (±0.3 kcal/mol):

isomer,ΔH relative to the lowest isomer listed (kcal/mol)
COc1ccc(/C=C/c2cccc([SiH3])c2)cc1,0.0
COc1ccc(/C=C\c2cccc([SiH3])c2)cc1,2.7

C8H11ClN2O3 (±0.2 kcal/mol):

isomer,ΔH relative to the lowest isomer listed (kcal/mol)
C#C[C@@]1(NN)CC[C@H](C(=O)O)[C@H](Cl)O1,1.8
C#C[C@@]1(NN)CC[C@@H](C(=O)O)[C@@H](Cl)O1,2.6
C#C[C@@]1(NN)CC[C@@H](C(=O)O)[C@H](Cl)O1,0.0
C#C[C@@]1(NN)CC[C@H](C(=O)O)[C@@H](Cl)O1,1.5

C12H11N3O4 (±0.3 kcal/mol):

isomer,ΔH relative to the lowest isomer listed (kcal/mol)
C=C/C(=C/c1oc(CO)nc1/C=N\O)c1cnco1,3.2
C=C/C(=C\c1oc(CO)nc1/C=N/O)c1cnco1,0.0
C=C/C(=C\c1oc(CO)nc1/C=N\O)c1cnco1,2.7
C=C/C(=C/c1oc(CO)nc1/C=N/O)c1cnco1,0.7

C14H18N2 (±0.7 kcal/mol):

isomer,ΔH relative to the lowest isomer listed (kcal/mol)
C(=C\[C@@H]1CCC[C@@H]2CC[C@@H]21)/c1ccncn1,16.8
CC(C)(C)c1ccc2c(NN)cccc2c1,0.0